# Calculated conformers of C=C/C=C(/C(=O)C#CC)C(C)C (gas phase, atoms numbered as in the SMILES, hydrogens last, ±0.4 kJ/mol)

conformer: shape | ΔE (kJ/mol)
- 1: C1-C2-C3-C4 180°; C3-C4-C5-O6 -180°; C3-C4-C10-C11 117° | 0.0
- 2: C1-C2-C3-C4 180°; C3-C4-C5-O6 179°; C3-C4-C10-C11 64° | 3.5
- 3: C1-C2-C3-C4 -180°; C3-C4-C5-O6 -178°; C3-C4-C10-C11 -63° | 3.5
- 4: C1-C2-C3-C4 -180°; C3-C4-C5-O6 4°; C3-C4-C10-C11 -63° | 14.0
- 5: C1-C2-C3-C4 -43°; C3-C4-C5-O6 -171°; C3-C4-C10-C11 110° | 14.6